Conformers of CCC(=O)OCCCl (computed, gas phase, atoms numbered as in the SMILES, hydrogens last, from a machine-learned potential, ±0.1 kcal/mol):

| conformer | shape | relative energy (kcal/mol) |
| --- | --- | --- |
| 1 | C1-C2-C3-O4 -1°; C2-C3-O5-C6 180°; C3-O5-C6-C7 -78°; O5-C6-C7-Cl8 -62° | 0.00 |
| 2 | C1-C2-C3-O4 1°; C2-C3-O5-C6 -179°; C3-O5-C6-C7 -82°; O5-C6-C7-Cl8 -174° | 0.02 |
| 3 | C1-C2-C3-O4 0°; C2-C3-O5-C6 -179°; C3-O5-C6-C7 177°; O5-C6-C7-Cl8 -69° | 0.42 |
| 4 | C1-C2-C3-O4 -1°; C2-C3-O5-C6 180°; C3-O5-C6-C7 -180°; O5-C6-C7-Cl8 -179° | 0.44 |
| 5 | C1-C2-C3-O4 -99°; C2-C3-O5-C6 -174°; C3-O5-C6-C7 76°; O5-C6-C7-Cl8 60° | 0.53 |